Conformers, computed (gas phase, atoms numbered as in the SMILES, hydrogens last, ±0.4 kJ/mol)

**C#Cc1cc(OC(=O)C2CCCC2)c(O)c2cnsc12**

conformer,shape,relative energy (kJ/mol)
1,C4-C5-O6-C7 -134°; C5-O6-C7-O8 -10°; O6-C7-C9-C10 -91°; C5-C14-O15-H32 -36°; hydrogen bond O15-H···O8 1.76 Å,0.00
2,C4-C5-O6-C7 135°; C5-O6-C7-O8 6°; O6-C7-C9-C10 -81°; C5-C14-O15-H32 37°; hydrogen bond O15-H···O8 1.76 Å,0.00
3,C4-C5-O6-C7 135°; C5-O6-C7-O8 6°; O6-C7-C9-C10 -92°; C5-C14-O15-H32 37°; hydrogen bond O15-H···O8 1.75 Å,0.50
4,C4-C5-O6-C7 -134°; C5-O6-C7-O8 -9°; O6-C7-C9-C10 -50°; C5-C14-O15-H32 -37°; hydrogen bond O15-H···O8 1.76 Å,1.17
5,C4-C5-O6-C7 -65°; C5-O6-C7-O8 5°; O6-C7-C9-C10 -169°; C5-C14-O15-H32 3°,4.56

**N#CCc1cccc(C[SiH3])c1**

conformer,shape,relative energy (kJ/mol)
1,C2-C3-C4-C5 -93°; C7-C8-C9-Si10 -90°,0.00
2,C2-C3-C4-C5 -86°; C7-C8-C9-Si10 88°,0.39

**CN(C)CC(=O)CC#N**

conformer,shape,relative energy (kJ/mol)
1,C1-N2-C4-C5 -77°; N2-C4-C5-O6 135°; C4-C5-C7-C8 -42°,0.00
2,C1-N2-C4-C5 -168°; N2-C4-C5-O6 -138°; C4-C5-C7-C8 -175°,5.19
3,C1-N2-C4-C5 77°; N2-C4-C5-O6 -141°; C4-C5-C7-C8 -91°,5.71

**CC(=O)N[C@H]1CC[C@H]2O[C@H]2C1**

conformer,shape,relative energy (kJ/mol)
1,C1-C2-N4-C5 175°; C2-N4-C5-C6 159°,0.00
2,C1-C2-N4-C5 178°; C2-N4-C5-C6 -60°,11.07
3,C1-C2-N4-C5 171°; C2-N4-C5-C6 151°,11.30
4,C1-C2-N4-C5 13°; C2-N4-C5-C6 85°,12.00
5,C1-C2-N4-C5 -12°; C2-N4-C5-C6 149°,12.81